Calculated conformers (gas phase, atoms numbered as in the SMILES, hydrogens last, from a machine-learned potential, ±0.1 kcal/mol):

**O=C(O)C[SiH2]c1ccc(C(F)(F)F)cc1**

| conformer | shape | energy above the lowest (kcal/mol) |
| --- | --- | --- |
| 1 | O1-C2-O3-H16 0°; O1-C2-C4-Si5 104°; C2-C4-Si5-C6 -49°; C4-Si5-C6-C7 155°; C8-C9-C10-F11 29° | 0.00 |
| 2 | O1-C2-O3-H16 0°; O1-C2-C4-Si5 106°; C2-C4-Si5-C6 -47°; C4-Si5-C6-C7 150°; C8-C9-C10-F11 -161° | 0.02 |
| 3 | O1-C2-O3-H16 0°; O1-C2-C4-Si5 -1°; C2-C4-Si5-C6 -69°; C4-Si5-C6-C7 72°; C8-C9-C10-F11 113° | 0.47 |
| 4 | O1-C2-O3-H16 -1°; O1-C2-C4-Si5 86°; C2-C4-Si5-C6 175°; C4-Si5-C6-C7 105°; C8-C9-C10-F11 157° | 0.50 |
| 5 | O1-C2-O3-H16 0°; O1-C2-C4-Si5 1°; C2-C4-Si5-C6 -180°; C4-Si5-C6-C7 -89°; C8-C9-C10-F11 32° | 1.58 |

**O=C(O)C[SiH2]c1ccc([N+](=O)[O-])cc1**

| conformer | shape | energy above the lowest (kcal/mol) |
| --- | --- | --- |
| 1 | O1-C2-O3-H15 1°; O1-C2-C4-Si5 -80°; C2-C4-Si5-C6 85°; C4-Si5-C6-C7 -39°; C8-C9-N10-O11 0° | 0.00 |
| 2 | O1-C2-O3-H15 1°; O1-C2-C4-Si5 -67°; C2-C4-Si5-C6 -46°; C4-Si5-C6-C7 -101°; C8-C9-N10-O11 179° | 0.12 |
| 3 | O1-C2-O3-H15 0°; O1-C2-C4-Si5 -97°; C2-C4-Si5-C6 64°; C4-Si5-C6-C7 2°; C8-C9-N10-O11 3° | 0.28 |
| 4 | O1-C2-O3-H15 0°; O1-C2-C4-Si5 22°; C2-C4-Si5-C6 -76°; C4-Si5-C6-C7 71°; C8-C9-N10-O11 -178° | 0.62 |

**O=C(O)[SiH2]CC1CCC1**

| conformer | shape | energy above the lowest (kcal/mol) |
| --- | --- | --- |
| 1 | O1-C2-O3-H10 1°; O1-C2-Si4-C5 14°; C2-Si4-C5-C6 62°; Si4-C5-C6-C7 171° | 0.00 |
| 2 | O1-C2-O3-H10 1°; O1-C2-Si4-C5 45°; C2-Si4-C5-C6 70°; Si4-C5-C6-C7 -172° | 0.08 |
| 3 | O1-C2-O3-H10 0°; O1-C2-Si4-C5 -1°; C2-Si4-C5-C6 -180°; Si4-C5-C6-C7 -67° | 0.54 |
| 4 | O1-C2-O3-H10 -1°; O1-C2-Si4-C5 -131°; C2-Si4-C5-C6 55°; Si4-C5-C6-C7 65° | 0.57 |

**O=C(O)[SiH2]Cc1ccc(Cl)cc1**

| conformer | shape | energy above the lowest (kcal/mol) |
| --- | --- | --- |
| 1 | O1-C2-O3-H13 0°; O1-C2-Si4-C5 -29°; C2-Si4-C5-C6 -67°; Si4-C5-C6-C7 -86° | 0.00 |
| 2 | O1-C2-O3-H13 0°; O1-C2-Si4-C5 32°; C2-Si4-C5-C6 65°; Si4-C5-C6-C7 -91° | 0.01 |
| 3 | O1-C2-O3-H13 0°; O1-C2-Si4-C5 26°; C2-Si4-C5-C6 70°; Si4-C5-C6-C7 -87° | 0.02 |
| 4 | O1-C2-O3-H13 0°; O1-C2-Si4-C5 1°; C2-Si4-C5-C6 -180°; Si4-C5-C6-C7 -89° | 0.88 |
| 5 | O1-C2-O3-H13 0°; O1-C2-Si4-C5 148°; C2-Si4-C5-C6 -62°; Si4-C5-C6-C7 -82° | 0.94 |

**O=CC[SiH2][C@H]1CO1**

| conformer | shape | energy above the lowest (kcal/mol) |
| --- | --- | --- |
| 1 | O1-C2-C3-Si4 114°; C2-C3-Si4-C5 -49°; C3-Si4-C5-C6 -13° | 0.00 |
| 2 | O1-C2-C3-Si4 84°; C2-C3-Si4-C5 -70°; C3-Si4-C5-C6 -140° | 0.37 |
| 3 | O1-C2-C3-Si4 96°; C2-C3-Si4-C5 64°; C3-Si4-C5-C6 -125° | 0.39 |
| 4 | O1-C2-C3-Si4 -86°; C2-C3-Si4-C5 62°; C3-Si4-C5-C6 101° | 0.48 |
| 5 | O1-C2-C3-Si4 4°; C2-C3-Si4-C5 -65°; C3-Si4-C5-C6 -130° | 0.50 |

**O=CC[SiH2]C=O**

| conformer | shape | energy above the lowest (kcal/mol) |
| --- | --- | --- |
| 1 | O1-C2-C3-Si4 -89°; C2-C3-Si4-C5 -63°; C3-Si4-C5-O6 -1° | 0.00 |
| 2 | O1-C2-C3-Si4 -7°; C2-C3-Si4-C5 63°; C3-Si4-C5-O6 49° | 0.32 |
| 3 | O1-C2-C3-Si4 0°; C2-C3-Si4-C5 -179°; C3-Si4-C5-O6 -1° | 0.94 |
| 4 | O1-C2-C3-Si4 -81°; C2-C3-Si4-C5 65°; C3-Si4-C5-O6 139° | 1.33 |